Distorted molecules: computed positions (Å) and forces (eV/Å, ±0.009); atoms in the order of the SMILES, hydrogens last

C#CCCC(=O)C(=O)CC(N)=O

Energy above the relaxed shape: 0.158 eV

atom x y z Fx Fy Fz
C1 -3.513 0.471 3.322 -0.028 0.020 0.019
C2 -2.619 -0.064 2.717 0.051 -0.035 -0.022
C3 -1.540 -0.697 1.961 -0.126 0.011 -0.054
C4 -1.368 -0.057 0.589 -1.948 -0.162 -1.216
C5 -0.258 -0.694 -0.188 -0.113 0.003 -0.078
O6 0.444 -1.594 0.218 -0.001 0.003 0.020
C7 -0.043 -0.194 -1.618 0.023 -0.006 0.005
O8 -0.978 0.157 -2.296 0.005 0.006 -0.026
C9 1.385 -0.225 -2.105 -0.031 0.022 0.006
C10 2.187 0.732 -1.243 -0.034 -0.011 -0.015
N11 3.503 0.826 -1.539 0.046 0.036 0.030
O12 1.658 1.379 -0.358 0.004 0.004 0.008
H13 -4.298 0.939 3.862 -0.003 0.002 -0.001
H14 -0.608 -0.622 2.519 0.030 0.010 -0.004
H15 -1.748 -1.761 1.849 0.009 0.003 0.002
H16 -2.372 -0.121 -0.063 2.215 0.139 1.401
H17 -1.132 1.006 0.675 -0.090 -0.001 -0.057
H18 1.416 0.073 -3.152 0.002 -0.001 0.007
H19 1.784 -1.234 -1.997 0.006 -0.015 -0.001
H20 3.930 0.245 -2.233 0.003 -0.011 -0.011
H21 4.077 1.429 -0.978 -0.018 -0.020 -0.015

C[S@](=O)[C@H]1CC[C@H]1c1ccc(C(F)(F)F)cc1

Energy above the relaxed shape: 0.396 eV

atom x y z Fx Fy Fz
C1 -2.272 1.916 2.656 -0.010 0.011 -0.001
S2 -1.490 0.718 1.571 0.005 -0.020 0.007
O3 -1.141 -0.444 2.432 -0.002 0.012 -0.006
C4 0.025 1.671 1.312 -0.020 -0.004 0.008
C5 1.000 1.588 2.508 0.012 0.003 0.025
C6 1.790 0.500 1.748 0.019 -0.019 0.015
C7 1.093 0.938 0.440 0.008 0.020 -0.015
C8 0.688 -0.051 -0.612 -0.012 0.000 -0.017
C9 0.247 -1.338 -0.292 0.026 -0.023 -0.120
C10 -0.133 -2.223 -1.292 -0.119 -0.186 0.012
C11 -0.076 -1.832 -2.626 0.158 1.441 0.198
C12 -0.559 -2.650 -3.726 0.669 -5.316 0.935
F13 0.041 -2.516 -4.876 0.047 0.994 -0.706
F14 -1.858 -2.706 -3.885 -0.709 0.848 -0.321
F15 -0.255 -4.050 -3.391 -0.265 1.900 -0.197
C16 0.359 -0.557 -2.962 0.148 0.239 0.293
C17 0.739 0.321 -1.956 0.074 0.083 -0.025
H18 -2.499 2.822 2.097 0.001 -0.002 0.002
H19 -1.615 2.123 3.498 -0.004 -0.001 -0.005
H20 -3.193 1.455 3.005 0.013 0.000 0.000
H21 -0.294 2.652 0.959 0.002 0.002 -0.004
H22 0.570 1.288 3.461 0.004 0.003 -0.019
H23 1.557 2.515 2.627 -0.008 -0.002 -0.001
H24 1.471 -0.489 2.064 -0.004 0.005 -0.001
H25 2.876 0.561 1.760 -0.012 0.002 -0.003
H26 1.689 1.719 -0.036 0.003 0.005 -0.004
H27 0.178 -1.644 0.742 0.002 -0.019 -0.010
H28 -0.471 -3.216 -1.035 -0.012 0.005 -0.040
H29 0.412 -0.259 -3.999 -0.011 0.024 -0.006
H30 1.089 1.312 -2.219 0.002 -0.005 0.007